**Heats of reaction, calculated (gas phase, 298.15 K, from a machine-learned potential, ±3 kJ/mol)**

reaction	reaction enthalpy (kJ/mol)
N#CCC1=CC(=O)CC(O)C1=O -> N#CCC1=CC(=O)C=CC1=O + water, O	27.9
NC(=O)CC1=CC(=O)C=CC1=O -> N#CCC1=CC(=O)C=CC1=O + water, O	83.2
N#CCC1=CC(=O)CC(Br)C1=O -> N#CCC1=CC(=O)C=CC1=O + hydrogen bromide, Br	41.7
N#CCC1=CC(=O)CCC1=O -> N#CCC1=CC(=O)C=CC1=O + hydrogen, [H][H]	105.1
N#CCC1=CC(=O)C=CC1O -> N#CCC1=CC(=O)C=CC1=O + hydrogen, [H][H]	50.3
N#CCC1(Br)C(=O)C=CC(=O)C1Br -> N#CCC1=CC(=O)C=CC1=O + bromine, BrBr	74.4
N#CCC1CC(=O)C=CC1=O -> N#CCC1=CC(=O)C=CC1=O + hydrogen, [H][H]	97.7
N#CCC1=CC(=O)C=CC1=NO + water, O -> N#CCC1=CC(=O)C=CC1=O + hydroxylamine, NO	64.4
COC1(O)C=CC(=O)C(C(N)=O)=C1 -> NC(=O)C1=CC(=O)C=CC1=O + methanol, CO	22.7
NC(=O)C1=CC(=O)CC(Cl)C1=O -> NC(=O)C1=CC(=O)C=CC1=O + hydrogen chloride, Cl	30.5
NC(=O)C1=CC(=O)C(Br)C(Br)C1=O -> NC(=O)C1=CC(=O)C=CC1=O + bromine, BrBr	79.7
NC(=O)C1(Br)C(=O)C=CC(=O)C1Br -> NC(=O)C1=CC(=O)C=CC1=O + bromine, BrBr	57.7
NC(=O)C1=CC(=O)C(O)CC1=O -> NC(=O)C1=CC(=O)C=CC1=O + water, O	31.1
N#CC1(O)C=CC(=O)C=C1C(N)=O -> NC(=O)C1=CC(=O)C=CC1=O + hydrogen cyanide, C#N	23.8
NC(=O)C1C(=O)C=CC(=O)C1Br -> NC(=O)C1=CC(=O)C=CC1=O + hydrogen bromide, Br	33.5
NC(=O)C1(Cl)CC(=O)C=CC1=O -> NC(=O)C1=CC(=O)C=CC1=O + hydrogen chloride, Cl	20.3
NC1=CC(O)C=CC1=O -> NC1=CC(=O)C=CC1=O + hydrogen, [H][H]	37.1
NC1=CC(=O)C=CC1O -> NC1=CC(=O)C=CC1=O + hydrogen, [H][H]	47.7
COC1(O)C=CC(=O)C(N)=C1 -> NC1=CC(=O)C=CC1=O + methanol, CO	0.0
NC1(O)CC(=O)C=CC1=O -> NC1=CC(=O)C=CC1=O + water, O	8.0
N#CC1(O)C=CC(=O)C=C1N -> NC1=CC(=O)C=CC1=O + hydrogen cyanide, C#N	7.1
NC1=CC(=NO)C=CC1=O + water, O -> NC1=CC(=O)C=CC1=O + hydroxylamine, NO	65.7
NC1=CC(O)(O)C=CC1=O -> NC1=CC(=O)C=CC1=O + water, O	-16.5
NC1=CC(=O)CC(Cl)C1=O -> NC1=CC(=O)C=CC1=O + hydrogen chloride, Cl	31.7
NCC1=CC(=O)CCC1=O -> NCC1=CC(=O)C=CC1=O + hydrogen, [H][H]	104.4
N#CC1(O)C=CC(=O)C=C1CN -> NCC1=CC(=O)C=CC1=O + hydrogen cyanide, C#N	34.4
COC1(O)C=CC(=O)C(CN)=C1 -> NCC1=CC(=O)C=CC1=O + methanol, CO	13.6
NCC1C(=O)C=CC(=O)C1Cl -> NCC1=CC(=O)C=CC1=O + hydrogen chloride, Cl	26.9
NCC1=CC(=O)CC(Cl)C1=O -> NCC1=CC(=O)C=CC1=O + hydrogen chloride, Cl	32.8
NC(Cl)C1=CC(=O)C=CC1=O + hydrogen chloride, Cl -> NCC1=CC(=O)C=CC1=O + chlorine, ClCl	136.2
CN=C1C=CC(=O)C=C1CN + water, O -> NCC1=CC(=O)C=CC1=O + methylamine, CN	18.9
NCC1(Br)CC(=O)C=CC1=O -> NCC1=CC(=O)C=CC1=O + hydrogen bromide, Br	50.6